# Calculated bond lengths and angles (gas phase, atoms numbered as in the SMILES, hydrogens last)

## CN([C@@H]1CNCO1)[C@@H]1CCCCS1

bond: length (Å)
C1-N2: 1.459
N2-C3: 1.442
C3-C4: 1.535
C4-N5: 1.462
N5-C6: 1.442
C6-O7: 1.434
N2-C8: 1.441
C8-C9: 1.525
C9-C10: 1.525
C10-C11: 1.523
C11-C12: 1.519
C12-S13: 1.812
O7-C3: 1.432
S13-C8: 1.860

angle: value (degrees)
C1-N2-C3: 111.0
C1-N2-C8: 114.8
C3-N2-C8: 117.9
N2-C3-C4: 115.6
N2-C3-O7: 112.8
C4-C3-O7: 103.6
C3-C4-N5: 105.1
C4-N5-C6: 102.0
N5-C6-O7: 107.8
C6-O7-C3: 108.6
N2-C8-C9: 111.7
N2-C8-S13: 113.8
C9-C8-S13: 109.8
C8-C9-C10: 112.7

## NCCOC(=O)CB(O)O

bond: length (Å)
N1-C2: 1.466
C2-C3: 1.517
C3-O4: 1.429
O4-C5: 1.355
C5=O6: 1.205
C5-C7: 1.487
C7-B8: 1.594
B8-O9: 1.365
B8-O10: 1.350

angle: value (degrees)
N1-C2-C3: 110.2
C2-C3-O4: 111.6
C3-O4-C5: 115.6
O4-C5-O6: 122.7
O4-C5-C7: 110.5
O6-C5-C7: 126.7
C5-C7-B8: 113.1
C7-B8-O9: 115.0
C7-B8-O10: 126.3
O9-B8-O10: 118.7

## CC(C)c1nnc(Cl)cc1/C(=C/c1ncco1)CS(C)(=O)=O

bond: length (Å)
C1-C2: 1.528
C2-C3: 1.528
C2-C4: 1.511
C4:N5: 1.332
N5:N6: 1.331
N6:C7: 1.318
C7-Cl8: 1.724
C7:C9: 1.391
C9:C10: 1.380
C10-C11: 1.485
C11=C12: 1.346
C12-C13: 1.448
C13:N14: 1.301
N14:C15: 1.385
C15:C16: 1.351
C16:O17: 1.362
C11-C18: 1.497
C18-S19: 1.792
S19-C20: 1.763
S19=O21: 1.432
S19=O22: 1.435
C10:C4: 1.412
O17:C13: 1.358

angle: value (degrees)
C1-C2-C3: 110.9
C1-C2-C4: 110.3
C3-C2-C4: 110.5
C2-C4-N5: 114.2
C2-C4-C10: 124.2
N5-C4-C10: 121.6
C4-N5-N6: 121.6
N5-N6-C7: 118.3
N6-C7-Cl8: 116.3
N6-C7-C9: 124.3
Cl8-C7-C9: 119.3
C7-C9-C10: 117.4
C9-C10-C11: 119.3
C9-C10-C4: 116.7